A distorted molecule: calculated forces (kJ/mol/Å, ±0.9) and positions (Å); atoms in the order of the SMILES, hydrogens last

## CC(=O)CCC(=O)/C=C/Cl

Energy above the relaxed shape: 99.3 kJ/mol

19
forces, positions
C 78.7 -113.6 -132.8 -1.443 -0.869 2.564
C -116.1 193.4 57.2 -1.347 -0.132 1.252
O 44.8 -221.0 33.2 -1.509 1.100 1.150
C -219.5 -149.5 -181.4 -1.133 -0.956 0.042
C -53.5 -260.1 -252.7 -0.492 -0.136 -1.049
C 153.4 27.3 -20.7 0.885 0.256 -0.679
O -28.9 85.6 -123.6 1.405 -0.189 0.344
C -519.9 -244.7 92.0 1.636 1.160 -1.726
C 382.4 120.9 56.1 2.827 1.481 -1.445
Cl 39.8 -5.6 41.3 3.679 2.463 -2.597
H -9.6 96.1 117.4 -1.801 -0.243 3.320
H -62.5 36.1 25.3 -0.432 -1.299 2.740
H 18.7 11.3 -21.2 -2.135 -1.717 2.487
H 168.6 164.1 86.5 -2.160 -1.457 -0.345
H 83.7 -17.4 49.4 -0.627 -1.885 0.215
H 18.6 152.9 237.5 -0.453 -0.805 -2.085
H -15.6 86.2 -11.5 -1.133 0.673 -1.315
H 55.0 1.7 29.7 1.041 1.435 -2.603
H -18.3 36.6 -81.6 3.332 1.161 -0.513